Conformers, computed (isolated molecules, atoms numbered as in the SMILES, hydrogens last, from a machine-learned potential, ±0.1 kcal/mol):

**CC(C)c1nncc([C@H](CO)S(N)(=O)=O)n1**

conformer	shape	ΔE (kcal/mol)
1	C1-C2-C4-N5 -64°; C7-C8-C9-C10 -155°; C8-C9-C10-O11 -65°; C9-C10-O11-H28 62°; C8-C9-S12-N13 63°; hydrogen bond O11-H···N16 2.06 Å; hydrogen bond N13-H···O11 2.20 Å	0.00
2	C1-C2-C4-N5 58°; C7-C8-C9-C10 -163°; C8-C9-C10-O11 -66°; C9-C10-O11-H28 64°; C8-C9-S12-N13 54°; hydrogen bond O11-H···N16 2.08 Å	0.37
3	C1-C2-C4-N5 121°; C7-C8-C9-C10 -160°; C8-C9-C10-O11 161°; C9-C10-O11-H28 61°; C8-C9-S12-N13 55°; hydrogen bond O11-H···O15 2.05 Å	1.55
4	C1-C2-C4-N5 60°; C7-C8-C9-C10 -161°; C8-C9-C10-O11 161°; C9-C10-O11-H28 61°; C8-C9-S12-N13 55°; hydrogen bond O11-H···O15 2.05 Å	2.18
5	C1-C2-C4-N5 -120°; C7-C8-C9-C10 -152°; C8-C9-C10-O11 160°; C9-C10-O11-H28 62°; C8-C9-S12-N13 -68°; hydrogen bond O11-H···O14 2.10 Å	2.23

**CN([C@H]1CCN[C@H](CO)C1)[C@@H]1CCS[C@H]2[C@H]1S[C@@H]2O**

conformer	shape	ΔE (kcal/mol)
1	C1-N2-C3-C4 -161°; N6-C7-C8-O9 56°; C7-C8-O9-H32 -36°; C1-N2-C11-C12 81°; S17-C18-O19-H43 91°; N2 on C3 axial; C8 on C7 equatorial; N2 on C11 equatorial; C18 on C15 equatorial; S17 on C16 equatorial; hydrogen bond O9-H···N6 2.22 Å	0.00
2	C1-N2-C3-C4 -177°; N6-C7-C8-O9 -57°; C7-C8-O9-H32 39°; C1-N2-C11-C12 62°; S17-C18-O19-H43 90°; hydrogen bond O9-H···N6 2.23 Å	2.49
3	C1-N2-C3-C4 -78°; N6-C7-C8-O9 51°; C7-C8-O9-H32 -34°; C1-N2-C11-C12 160°; S17-C18-O19-H43 91°; hydrogen bond O9-H···N6 2.14 Å	3.38
4	C1-N2-C3-C4 -87°; N6-C7-C8-O9 163°; C7-C8-O9-H32 85°; C1-N2-C11-C12 52°; S17-C18-O19-H43 -55°	4.11
5	C1-N2-C3-C4 71°; N6-C7-C8-O9 177°; C7-C8-O9-H32 -172°; C1-N2-C11-C12 57°; S17-C18-O19-H43 -52°	4.45

**CN([C@H]1CCN[C@@H](CO)C1)[C@H]1CCS[C@H]2[C@@H]1S[C@@H]2O**

conformer	shape	ΔE (kcal/mol)
1	C1-N2-C3-C4 -41°; N6-C7-C8-O9 57°; C7-C8-O9-H32 -39°; C1-N2-C11-C12 83°; S17-C18-O19-H43 -50°; N2 on C3 equatorial; C8 on C7 equatorial; N2 on C11 equatorial; C18 on C15 axial; S17 on C16 equatorial; hydrogen bond O9-H···N6 2.26 Å	0.00
2	C1-N2-C3-C4 -41°; N6-C7-C8-O9 -60°; C7-C8-O9-H32 -72°; C1-N2-C11-C12 83°; S17-C18-O19-H43 93°; N2 on C3 equatorial; C8 on C7 equatorial; N2 on C11 equatorial; C18 on C15 axial; S17 on C16 equatorial	2.09
3	C1-N2-C3-C4 -41°; N6-C7-C8-O9 -176°; C7-C8-O9-H32 66°; C1-N2-C11-C12 83°; S17-C18-O19-H43 -50°; N2 on C3 equatorial; C8 on C7 equatorial; N2 on C11 equatorial; C18 on C15 axial; S17 on C16 equatorial	2.47
4	C1-N2-C3-C4 -41°; N6-C7-C8-O9 -176°; C7-C8-O9-H32 65°; C1-N2-C11-C12 82°; S17-C18-O19-H43 92°; N2 on C3 equatorial; C8 on C7 equatorial; N2 on C11 equatorial; C18 on C15 axial; S17 on C16 equatorial	3.96
5	C1-N2-C3-C4 -71°; N6-C7-C8-O9 -56°; C7-C8-O9-H32 36°; C1-N2-C11-C12 67°; S17-C18-O19-H43 69°; hydrogen bond O9-H···N6 2.22 Å	4.31

**C[C@H]([N+](=O)[O-])[C@@](C)(CS(=O)(=O)c1ccccc1)c1ccnnc1**

conformer	shape	ΔE (kcal/mol)
1	C1-C2-N3-O4 -44°; C1-C2-C6-C7 52°; C2-C6-C8-S9 169°; C6-C8-S9-O10 36°; C8-S9-C12-C13 111°	0.00
2	C1-C2-N3-O4 -46°; C1-C2-C6-C7 53°; C2-C6-C8-S9 -180°; C6-C8-S9-O10 81°; C8-S9-C12-C13 -92°	1.43
3	C1-C2-N3-O4 -60°; C1-C2-C6-C7 175°; C2-C6-C8-S9 -173°; C6-C8-S9-O10 47°; C8-S9-C12-C13 97°	2.23
4	C1-C2-N3-O4 136°; C1-C2-C6-C7 53°; C2-C6-C8-S9 170°; C6-C8-S9-O10 63°; C8-S9-C12-C13 -87°	2.27
5	C1-C2-N3-O4 135°; C1-C2-C6-C7 58°; C2-C6-C8-S9 177°; C6-C8-S9-O10 -163°; C8-S9-C12-C13 66°	2.78